Conformers of C=C(CO/C=C/S(C)(=O)=O)C(C)=O, calculated (isolated molecules, atoms numbered as in the SMILES, hydrogens last, from a machine-learned potential, ±0.004 eV)

| conformer | shape | relative energy (eV) |
| --- | --- | --- |
| 1 | C1-C2-C3-O4 2°; C2-C3-O4-C5 -179°; C3-O4-C5-C6 0°; C5-C6-S7-C8 111°; C1-C2-C11-C12 0° | 0.000 |
| 2 | C1-C2-C3-O4 6°; C2-C3-O4-C5 80°; C3-O4-C5-C6 -3°; C5-C6-S7-C8 -111°; C1-C2-C11-C12 0° | 0.013 |
| 3 | C1-C2-C3-O4 4°; C2-C3-O4-C5 82°; C3-O4-C5-C6 -3°; C5-C6-S7-C8 111°; C1-C2-C11-C12 0° | 0.042 |
| 4 | C1-C2-C3-O4 2°; C2-C3-O4-C5 80°; C3-O4-C5-C6 -174°; C5-C6-S7-C8 111°; C1-C2-C11-C12 -1° | 0.051 |
| 5 | C1-C2-C3-O4 -2°; C2-C3-O4-C5 180°; C3-O4-C5-C6 180°; C5-C6-S7-C8 111°; C1-C2-C11-C12 0° | 0.086 |